Conformers (computed, gas phase, atoms numbered as in the SMILES, hydrogens last, ±0.1 kcal/mol)

CCOc1cc(/C=N/O)c(S(N)(=O)=O)s1:

{"conformer": "1", "shape": "C1-C2-O3-C4 -179°; C2-O3-C4-C5 0°; C5-C6-C7-N8 3°; C7-N8-O9-H23 180°; C6-C10-S11-N12 75°", "relative_energy_kcal_per_mol": 0.00}
{"conformer": "2", "shape": "C1-C2-O3-C4 178°; C2-O3-C4-C5 1°; C5-C6-C7-N8 2°; C7-N8-O9-H23 -179°; C6-C10-S11-N12 -155°", "relative_energy_kcal_per_mol": 0.78}
{"conformer": "3", "shape": "C1-C2-O3-C4 76°; C2-O3-C4-C5 -161°; C5-C6-C7-N8 -4°; C7-N8-O9-H23 -179°; C6-C10-S11-N12 -72°", "relative_energy_kcal_per_mol": 1.60}
{"conformer": "4", "shape": "C1-C2-O3-C4 178°; C2-O3-C4-C5 -180°; C5-C6-C7-N8 1°; C7-N8-O9-H23 -180°; C6-C10-S11-N12 -152°", "relative_energy_kcal_per_mol": 1.79}

COC(=O)[C@@]1(Cl)CCCc2nnsc21:

{"conformer": "1", "shape": "C1-O2-C3-O4 0°; O2-C3-C5-Cl6 69°", "relative_energy_kcal_per_mol": 0.00}
{"conformer": "2", "shape": "C1-O2-C3-O4 2°; O2-C3-C5-Cl6 73°", "relative_energy_kcal_per_mol": 0.19}
{"conformer": "3", "shape": "C1-O2-C3-O4 -3°; O2-C3-C5-Cl6 -85°", "relative_energy_kcal_per_mol": 1.15}

N=C(CN)c1ccc(C(F)(F)F)cc1:

{"conformer": "1", "shape": "N1-C2-C3-N4 7°; C2-C3-N4-H18 83°; N1-C2-C5-C6 -9°; C7-C8-C9-F10 87°; hydrogen bond N1-H···N4 2.17 Å", "relative_energy_kcal_per_mol": 0.00}
{"conformer": "2", "shape": "N1-C2-C3-N4 0°; C2-C3-N4-H18 61°; N1-C2-C5-C6 -179°; C7-C8-C9-F10 33°", "relative_energy_kcal_per_mol": 0.75}
{"conformer": "3", "shape": "N1-C2-C3-N4 7°; C2-C3-N4-H18 61°; N1-C2-C5-C6 -35°; C7-C8-C9-F10 153°", "relative_energy_kcal_per_mol": 1.90}
{"conformer": "4", "shape": "N1-C2-C3-N4 97°; C2-C3-N4-H18 180°; N1-C2-C5-C6 33°; C7-C8-C9-F10 90°", "relative_energy_kcal_per_mol": 2.53}

CO[C@@H]1COC(=O)[C@@H]1c1ccncc1:

{"conformer": "1", "shape": "C1-O2-C3-C4 -152°; C6-C8-C9-C10 144°", "relative_energy_kcal_per_mol": 0.00}
{"conformer": "2", "shape": "C1-O2-C3-C4 -82°; C6-C8-C9-C10 -37°", "relative_energy_kcal_per_mol": 0.34}
{"conformer": "3", "shape": "C1-O2-C3-C4 60°; C6-C8-C9-C10 -152°", "relative_energy_kcal_per_mol": 1.51}
{"conformer": "4", "shape": "C1-O2-C3-C4 -174°; C6-C8-C9-C10 87°", "relative_energy_kcal_per_mol": 1.60}
{"conformer": "5", "shape": "C1-O2-C3-C4 -73°; C6-C8-C9-C10 74°", "relative_energy_kcal_per_mol": 3.58}

C=C[C@@H](O/C=C\Cc1ccccc1)C(C)(C)C:

{"conformer": "1", "shape": "C1-C2-C3-O4 -7°; C2-C3-O4-C5 -77°; C3-O4-C5-C6 -175°; C5-C6-C7-C8 -94°; C6-C7-C8-C9 76°", "relative_energy_kcal_per_mol": 0.00}
{"conformer": "2", "shape": "C1-C2-C3-O4 124°; C2-C3-O4-C5 -70°; C3-O4-C5-C6 176°; C5-C6-C7-C8 100°; C6-C7-C8-C9 -56°", "relative_energy_kcal_per_mol": 0.19}
{"conformer": "3", "shape": "C1-C2-C3-O4 -8°; C2-C3-O4-C5 -79°; C3-O4-C5-C6 170°; C5-C6-C7-C8 91°; C6-C7-C8-C9 89°", "relative_energy_kcal_per_mol": 0.35}
{"conformer": "4", "shape": "C1-C2-C3-O4 125°; C2-C3-O4-C5 -70°; C3-O4-C5-C6 168°; C5-C6-C7-C8 -109°; C6-C7-C8-C9 50°", "relative_energy_kcal_per_mol": 0.39}
{"conformer": "5", "shape": "C1-C2-C3-O4 124°; C2-C3-O4-C5 -73°; C3-O4-C5-C6 166°; C5-C6-C7-C8 96°; C6-C7-C8-C9 -82°", "relative_energy_kcal_per_mol": 0.44}

C[C@@H](CCCO)OC(=O)CO:

{"conformer": "1", "shape": "C1-C2-C3-C4 177°; C2-C3-C4-C5 55°; C3-C4-C5-O6 55°; C4-C5-O6-H22 179°; C1-C2-O7-C8 87°; hydrogen bond O11-H···O9 2.07 Å", "relative_energy_kcal_per_mol": 0.00}
{"conformer": "2", "shape": "C1-C2-C3-C4 -62°; C2-C3-C4-C5 -62°; C3-C4-C5-O6 75°; C4-C5-O6-H22 -177°; C1-C2-O7-C8 154°; hydrogen bond O11-H···O9 2.06 Å", "relative_energy_kcal_per_mol": 0.71}
{"conformer": "3", "shape": "C1-C2-C3-C4 -60°; C2-C3-C4-C5 -63°; C3-C4-C5-O6 73°; C4-C5-O6-H22 -179°; C1-C2-O7-C8 84°; hydrogen bond O11-H···O9 2.06 Å", "relative_energy_kcal_per_mol": 1.18}
{"conformer": "4", "shape": "C1-C2-C3-C4 -164°; C2-C3-C4-C5 -59°; C3-C4-C5-O6 76°; C4-C5-O6-H22 70°; C1-C2-O7-C8 92°; hydrogen bond O11-H···O9 2.07 Å", "relative_energy_kcal_per_mol": 1.29}
{"conformer": "5", "shape": "C1-C2-C3-C4 -65°; C2-C3-C4-C5 -175°; C3-C4-C5-O6 -177°; C4-C5-O6-H22 -65°; C1-C2-O7-C8 81°; hydrogen bond O11-H···O9 2.07 Å", "relative_energy_kcal_per_mol": 1.51}